Isomers, calculated (gas phase, 298.15 K)

**C11H16O2 (±1 kJ/mol)**

isomer	enthalpy above the lowest of these (kJ/mol)
O=C(/C=C(\O)C1CCC1)CC1CC1	0.0
O=C(/C=C(/O)C1CCC1)CC1CC1	44.8

**C7H10O (±0.8 kJ/mol)**

isomer	enthalpy above the lowest of these (kJ/mol)
C#CC[C@@H]1O[C@H]1CC	0.0
C#CC[C@@H]1O[C@@H]1CC	4.5

**C9H12N2O (±0.9 kJ/mol)**

isomer	enthalpy above the lowest of these (kJ/mol)
NC[C@@H]1N[C@H]1Oc1ccccc1	0.0
NC[C@@H]1N[C@@H]1Oc1ccccc1	4.5

**C9H13N2P (±2 kJ/mol)**

isomer	enthalpy above the lowest of these (kJ/mol)
CP(C)c1ncc2c(n1)CCC2	0.0
CP(C)[C@@H]1CCc2nccnc21	12.1
C=C(C)c1ccnc(P(C)C)n1	51.1
C=CCc1nccc(P(C)C)n1	69.4
CP(C)c1ccnc(C2CC2)n1	82.8
CP(C)/C=N/Cc1ccncc1	84.8